Computed reaction enthalpies from bond strengths (gas phase, 298.15 K, bond dissociation enthalpies in kJ/mol, ±2 kJ/mol)

Fc1cc(C2CC2)on1 + CCl → C + Fc1cc(C2(Cl)CC2)on1
Broken: H-C in Fc1cc(C2CC2)on1 412.2, C-Cl in CCl 349.7
Formed: H-C in C 438.0, C-Cl in Fc1cc(C2(Cl)CC2)on1 329.2
ΔH = 761.9 - 767.2 = -5.3 kJ/mol

CC(=O)NC(Cl)NC(=O)c1ccccc1 + Br → CC(=O)NC(Br)NC(=O)c1ccccc1 + Cl
Broken: C-Cl in CC(=O)NC(Cl)NC(=O)c1ccccc1 308.2, Br-H in Br 364.7
Formed: C-Br in CC(=O)NC(Br)NC(=O)c1ccccc1 251.5, Cl-H in Cl 431.1
ΔH = 672.9 - 682.6 = -9.7 kJ/mol

CC#CCO[SiH2]Cl + O → CC#CO + CO[SiH2]Cl
Broken: C-C in CC#CCO[SiH2]Cl 504.8, O-H in O 496.4
Formed: C-O in CC#CO 504.0, C-H in CO[SiH2]Cl 409.3
ΔH = 1001.2 - 913.3 = 87.9 kJ/mol

OCNCCc1ccccc1 + BrBr → OCNCCBr + Brc1ccccc1
Broken: C-C in OCNCCc1ccccc1 434.0, Br-Br in BrBr 192.5
Formed: C-Br in OCNCCBr 302.9, C-Br in Brc1ccccc1 343.3
ΔH = 626.5 - 646.2 = -19.7 kJ/mol